**Conformers, computed (gas phase, atoms numbered as in the SMILES, hydrogens last, machine-learned potential, ±0.4 kJ/mol)**

**COC(=O)[C@@]1(CCCc2nccnn2)CCCC[C@@H](C)N1**

conformer  shape                                                                                                                     relative energy (kJ/mol)
1          C1-O2-C3-O4 0°; O2-C3-C5-C6 139°; C3-C5-C6-C7 -57°; C5-C6-C7-C8 -158°; C6-C7-C8-C9 74°                                    0.0
2          C1-O2-C3-O4 0°; O2-C3-C5-C6 -53°; C3-C5-C6-C7 -170°; C5-C6-C7-C8 179°; C6-C7-C8-C9 179°; hydrogen bond N21-H···O4 2.09 Å  3.3
3          C1-O2-C3-O4 1°; O2-C3-C5-C6 141°; C3-C5-C6-C7 -61°; C5-C6-C7-C8 -176°; C6-C7-C8-C9 177°                                   4.5
4          C1-O2-C3-O4 0°; O2-C3-C5-C6 -64°; C3-C5-C6-C7 -52°; C5-C6-C7-C8 -171°; C6-C7-C8-C9 178°; hydrogen bond N21-H···O4 2.11 Å  8.3
5          C1-O2-C3-O4 0°; O2-C3-C5-C6 -49°; C3-C5-C6-C7 79°; C5-C6-C7-C8 178°; C6-C7-C8-C9 -61°; hydrogen bond N21-H···O4 2.12 Å    8.3

**COC(=O)[C@@]1(CCCc2nccnn2)CCCC[C@H](C)N1**

conformer  shape                                                                                      relative energy (kJ/mol)
1          C1-O2-C3-O4 0°; O2-C3-C5-C6 -67°; C3-C5-C6-C7 -61°; C5-C6-C7-C8 180°; C6-C7-C8-C9 -178°    0.0
2          C1-O2-C3-O4 0°; O2-C3-C5-C6 80°; C3-C5-C6-C7 174°; C5-C6-C7-C8 175°; C6-C7-C8-C9 -179°     6.9
3          C1-O2-C3-O4 -1°; O2-C3-C5-C6 73°; C3-C5-C6-C7 -176°; C5-C6-C7-C8 157°; C6-C7-C8-C9 -70°    7.2
4          C1-O2-C3-O4 1°; O2-C3-C5-C6 108°; C3-C5-C6-C7 -65°; C5-C6-C7-C8 168°; C6-C7-C8-C9 -64°     8.7
5          C1-O2-C3-O4 -1°; O2-C3-C5-C6 -99°; C3-C5-C6-C7 -175°; C5-C6-C7-C8 173°; C6-C7-C8-C9 -180°  10.7

**C(#C[C@@H](Nc1ncc[nH]1)C1CC1)c1cccc2c[nH]cc12**

conformer  shape                                                   relative energy (kJ/mol)
1          C2-C3-N4-C5 48°; C3-N4-C5-N6 -137°; C2-C3-C10-C11 47°   0.0
2          C2-C3-N4-C5 72°; C3-N4-C5-N6 129°; C2-C3-C10-C11 37°    4.9
3          C2-C3-N4-C5 70°; C3-N4-C5-N6 130°; C2-C3-C10-C11 153°   5.4
4          C2-C3-N4-C5 71°; C3-N4-C5-N6 122°; C2-C3-C10-C11 36°    5.5
5          C2-C3-N4-C5 -66°; C3-N4-C5-N6 -112°; C2-C3-C10-C11 32°  7.2

**C=C(C)[C@@H](O)[C@@H](O)CCC**

conformer  shape                                                                                                                       relative energy (kJ/mol)
1          C1-C2-C4-O5 122°; C2-C4-O5-H17 -50°; C2-C4-C6-O7 -70°; C4-C6-O7-H19 -48°; C4-C6-C8-C9 174°; hydrogen bond O7-H···O5 2.19 Å  0.0
2          C1-C2-C4-O5 120°; C2-C4-O5-H17 -52°; C2-C4-C6-O7 -70°; C4-C6-O7-H19 -47°; C4-C6-C8-C9 64°; hydrogen bond O7-H···O5 2.17 Å   1.2
3          C1-C2-C4-O5 139°; C2-C4-O5-H17 -174°; C2-C4-C6-O7 60°; C4-C6-O7-H19 -45°; C4-C6-C8-C9 180°                                  4.9
4          C1-C2-C4-O5 121°; C2-C4-O5-H17 -49°; C2-C4-C6-O7 -71°; C4-C6-O7-H19 -46°; C4-C6-C8-C9 167°; hydrogen bond O7-H···O5 2.16 Å  5.9
5          C1-C2-C4-O5 126°; C2-C4-O5-H17 -159°; C2-C4-C6-O7 -71°; C4-C6-O7-H19 -39°; C4-C6-C8-C9 65°; hydrogen bond O7-H···O5 2.17 Å  7.9

**NC(=O)[C@@H](O)c1ccc([C@@H](O)c2ccccc2)cn1**

conformer  shape                                                                                                                                                             relative energy (kJ/mol)
1          H20-N1-C2-O3 -168°; N1-C2-C4-O5 180°; C2-C4-O5-H23 -3°; C2-C4-C6-C7 -116°; C8-C9-C10-O11 -3°; hydrogen bond N1-H···N19 2.11 Å; hydrogen bond O5-H···O3 1.92 Å     0.0
2          H20-N1-C2-O3 -8°; N1-C2-C4-O5 -180°; C2-C4-O5-H23 -3°; C2-C4-C6-C7 -116°; C8-C9-C10-O11 16°; hydrogen bond N1-H···N19 2.11 Å; hydrogen bond O5-H···O3 1.92 Å      0.2
3          H20-N1-C2-O3 -8°; N1-C2-C4-O5 180°; C2-C4-O5-H23 -3°; C2-C4-C6-C7 -118°; C8-C9-C10-O11 171°; hydrogen bond N1-H···N19 2.10 Å; hydrogen bond O5-H···O3 1.92 Å      0.3
4          H20-N1-C2-O3 -168°; N1-C2-C4-O5 -180°; C2-C4-O5-H23 -3°; C2-C4-C6-C7 -116°; C8-C9-C10-O11 -172°; hydrogen bond N1-H···N19 2.11 Å; hydrogen bond O5-H···O3 1.92 Å  0.3
5          H20-N1-C2-O3 -172°; N1-C2-C4-O5 -12°; C2-C4-O5-H23 127°; C2-C4-C6-C7 54°; C8-C9-C10-O11 -178°; hydrogen bond O5-H···N19 1.89 Å                                    2.4

**NC(=O)[C@@H](O)c1ccc([C@H](O)c2ccccc2)cn1**

conformer  shape                                                                                                                                                            relative energy (kJ/mol)
1          H20-N1-C2-O3 -167°; N1-C2-C4-O5 179°; C2-C4-O5-H23 -2°; C2-C4-C6-C7 -116°; C8-C9-C10-O11 172°; hydrogen bond N1-H···N19 2.11 Å; hydrogen bond O5-H···O3 1.92 Å   0.0
2          H20-N1-C2-O3 -8°; N1-C2-C4-O5 180°; C2-C4-O5-H23 -3°; C2-C4-C6-C7 -117°; C8-C9-C10-O11 160°; hydrogen bond N1-H···N19 2.10 Å; hydrogen bond O5-H···O3 1.92 Å     0.2
3          H20-N1-C2-O3 -167°; N1-C2-C4-O5 179°; C2-C4-O5-H23 -3°; C2-C4-C6-C7 -117°; C8-C9-C10-O11 -25°; hydrogen bond N1-H···N19 2.11 Å; hydrogen bond O5-H···O3 1.92 Å   0.5
4          H20-N1-C2-O3 -168°; N1-C2-C4-O5 179°; C2-C4-O5-H23 -2°; C2-C4-C6-C7 -114°; C8-C9-C10-O11 -118°; hydrogen bond N1-H···N19 2.13 Å; hydrogen bond O5-H···O3 1.92 Å  2.3
5          H20-N1-C2-O3 -6°; N1-C2-C4-O5 -11°; C2-C4-O5-H23 124°; C2-C4-C6-C7 57°; C8-C9-C10-O11 12°; hydrogen bond O5-H···N19 1.90 Å                                       2.5